Reaction enthalpies from bond strengths (computed, isolated molecules, 298.15 K, bond dissociation enthalpies in kcal/mol, ±0.5 kcal/mol):

O=C(O)CCC(O)CO + hydrogen bromide, Br → O=C(O)CCBr + ethylene glycol, OCCO: ΔH 10.8 kcal/mol
  broken: C-C in O=C(O)CCC(O)CO 88.1, Br-H in hydrogen bromide, Br 87.2
  formed: C-Br in O=C(O)CCBr 70.2, C-H in ethylene glycol, OCCO 94.3

O=CCC(O)C(F)(F)F + hydrogen sulfide, S → O=CCS + OCC(F)(F)F: ΔH 8.6 kcal/mol
  broken: C-C in O=CCC(O)C(F)(F)F 81.4, S-H in hydrogen sulfide, S 90.9
  formed: C-S in O=CCS 67.1, C-H in OCC(F)(F)F 96.6

O=CCC(O)C(F)F + hydrogen bromide, Br → O=CCC(O)Br + FCF: ΔH 8.5 kcal/mol
  broken: C-C in O=CCC(O)C(F)F 90.9, Br-H in hydrogen bromide, Br 87.2
  formed: C-Br in O=CCC(O)Br 68.0, C-H in FCF 101.6

O=CCC(O)C1CC1 + bromine, BrBr → O=C(Br)CC(O)C1CC1 + hydrogen bromide, Br: ΔH -21.0 kcal/mol
  broken: C-H in O=CCC(O)C1CC1 89.9, Br-Br in bromine, BrBr 46.0
  formed: C-Br in O=C(Br)CC(O)C1CC1 69.7, H-Br in hydrogen bromide, Br 87.2

O=CCC(O)C1CCC1 + hydrogen, [H][H] → acetaldehyde, CC=O + hydroxymethylcyclobutane, OCC1CCC1: ΔH -3.9 kcal/mol
  broken: C-C in O=CCC(O)C1CCC1 81.1, H-H in hydrogen, [H][H] 104.1
  formed: C-H in acetaldehyde, CC=O 95.3, C-H in hydroxymethylcyclobutane, OCC1CCC1 93.8

O=CCC(O)CF + ammonia, N → hydroxylamine, NO + O=CCCCF: ΔH 40.3 kcal/mol
  broken: O-C in O=CCC(O)CF 97.3, N-H in ammonia, N 107.2
  formed: O-N in hydroxylamine, NO 63.6, C-H in O=CCCCF 100.6